Computed conformers (isolated molecules, atoms numbered as in the SMILES, hydrogens last, machine-learned potential, ±0.1 kcal/mol)

COC[C@H](c1nnc(S(N)(=O)=O)s1)[C@@H](OCC=O)[N+](=O)[O-]:

| conformer | shape | ΔE (kcal/mol) |
| --- | --- | --- |
| 1 | C1-O2-C3-C4 -178°; O2-C3-C4-C5 64°; C3-C4-C5-N6 124°; N7-C8-S9-N10 55°; C8-S9-N10-H28 55° | 0.00 |
| 2 | C1-O2-C3-C4 78°; O2-C3-C4-C5 -180°; C3-C4-C5-N6 108°; N7-C8-S9-N10 30°; C8-S9-N10-H28 67° | 1.47 |
| 3 | C1-O2-C3-C4 -178°; O2-C3-C4-C5 64°; C3-C4-C5-N6 136°; N7-C8-S9-N10 12°; C8-S9-N10-H28 -64° | 2.96 |
| 4 | C1-O2-C3-C4 178°; O2-C3-C4-C5 65°; C3-C4-C5-N6 126°; N7-C8-S9-N10 62°; C8-S9-N10-H28 -107° | 3.09 |
| 5 | C1-O2-C3-C4 172°; O2-C3-C4-C5 -69°; C3-C4-C5-N6 -32°; N7-C8-S9-N10 9°; C8-S9-N10-H28 66° | 4.33 |

CC(=O)N[C@H]1CCCN(B(O)O)C1:

| conformer | shape | ΔE (kcal/mol) |
| --- | --- | --- |
| 1 | C1-C2-N4-C5 178°; C2-N4-C5-C6 -173°; C8-N9-B10-O11 168°; N9-B10-O11-H25 -13°; N9-B10-O12-H26 180°; N4 on C5 axial; B10 on N9 axial; hydrogen bond O11-H···O3 2.07 Å | 0.00 |
| 2 | C1-C2-N4-C5 174°; C2-N4-C5-C6 76°; C8-N9-B10-O11 -19°; N9-B10-O11-H25 -6°; N9-B10-O12-H26 175°; N4 on C5 axial; B10 on N9 axial | 1.74 |
| 3 | C1-C2-N4-C5 179°; C2-N4-C5-C6 156°; C8-N9-B10-O11 -2°; N9-B10-O11-H25 177°; N9-B10-O12-H26 175°; N4 on C5 equatorial; B10 on N9 equatorial | 4.45 |
| 4 | C1-C2-N4-C5 -180°; C2-N4-C5-C6 -62°; C8-N9-B10-O11 1°; N9-B10-O11-H25 180°; N9-B10-O12-H26 -178°; N4 on C5 equatorial; B10 on N9 equatorial | 6.07 |
| 5 | C1-C2-N4-C5 -14°; C2-N4-C5-C6 175°; C8-N9-B10-O11 174°; N9-B10-O11-H25 -169°; N9-B10-O12-H26 -175°; N4 on C5 axial; B10 on N9 axial | 6.70 |

CC(=O)CCC(=O)OC(=O)CC(F)(F)F:

| conformer | shape | ΔE (kcal/mol) |
| --- | --- | --- |
| 1 | C1-C2-C4-C5 -177°; C2-C4-C5-C6 -60°; C4-C5-C6-O7 -36°; C5-C6-O8-C9 -163°; C6-O8-C9-O10 -144° | 0.00 |
| 2 | C1-C2-C4-C5 -177°; C2-C4-C5-C6 -59°; C4-C5-C6-O7 -38°; C5-C6-O8-C9 -164°; C6-O8-C9-O10 -145° | 0.05 |
| 3 | C1-C2-C4-C5 -174°; C2-C4-C5-C6 65°; C4-C5-C6-O7 27°; C5-C6-O8-C9 -35°; C6-O8-C9-O10 -13° | 1.14 |
| 4 | C1-C2-C4-C5 -165°; C2-C4-C5-C6 67°; C4-C5-C6-O7 10°; C5-C6-O8-C9 -149°; C6-O8-C9-O10 22° | 1.69 |
| 5 | C1-C2-C4-C5 176°; C2-C4-C5-C6 -65°; C4-C5-C6-O7 -28°; C5-C6-O8-C9 38°; C6-O8-C9-O10 10° | 2.12 |

C#CCNC(=O)c1cccc(O)c1:

| conformer | shape | ΔE (kcal/mol) |
| --- | --- | --- |
| 1 | C2-C3-N4-C5 178°; C3-N4-C5-O6 -3°; N4-C5-C7-C8 20°; C10-C11-O12-H21 179° | 0.00 |
| 2 | C2-C3-N4-C5 -103°; C3-N4-C5-O6 -7°; N4-C5-C7-C8 22°; C10-C11-O12-H21 180° | 0.41 |
| 3 | C2-C3-N4-C5 175°; C3-N4-C5-O6 -4°; N4-C5-C7-C8 -159°; C10-C11-O12-H21 0° | 0.73 |
| 4 | C2-C3-N4-C5 -178°; C3-N4-C5-O6 4°; N4-C5-C7-C8 -22°; C10-C11-O12-H21 0° | 0.83 |
| 5 | C2-C3-N4-C5 176°; C3-N4-C5-O6 -5°; N4-C5-C7-C8 -156°; C10-C11-O12-H21 -180° | 1.03 |

CO/C(CC(C)=O)=N/CC=O:

| conformer | shape | ΔE (kcal/mol) |
| --- | --- | --- |
| 1 | C1-O2-C3-C4 179°; O2-C3-C4-C5 -96°; C3-C4-C5-C6 78°; C3-N8-C9-C10 78°; N8-C9-C10-O11 -16° | 0.00 |
| 2 | C1-O2-C3-C4 175°; O2-C3-C4-C5 -88°; C3-C4-C5-C6 -171°; C3-N8-C9-C10 -71°; N8-C9-C10-O11 128° | 0.54 |
| 3 | C1-O2-C3-C4 178°; O2-C3-C4-C5 -105°; C3-C4-C5-C6 171°; C3-N8-C9-C10 153°; N8-C9-C10-O11 -150° | 0.74 |

CO/C(CC(C)=O)=N\CC=O:

| conformer | shape | ΔE (kcal/mol) |
| --- | --- | --- |
| 1 | C1-O2-C3-C4 -11°; O2-C3-C4-C5 -76°; C3-C4-C5-C6 -57°; C3-N8-C9-C10 76°; N8-C9-C10-O11 -7° | 0.00 |
| 2 | C1-O2-C3-C4 -26°; O2-C3-C4-C5 -72°; C3-C4-C5-C6 -79°; C3-N8-C9-C10 -70°; N8-C9-C10-O11 8° | 0.82 |
| 3 | C1-O2-C3-C4 -31°; O2-C3-C4-C5 -67°; C3-C4-C5-C6 -74°; C3-N8-C9-C10 -69°; N8-C9-C10-O11 9° | 0.84 |
| 4 | C1-O2-C3-C4 6°; O2-C3-C4-C5 78°; C3-C4-C5-C6 163°; C3-N8-C9-C10 74°; N8-C9-C10-O11 -7° | 1.75 |